# Conformers of O=CC=C=CC1CCC1 (calculated, gas phase, atoms numbered as in the SMILES, hydrogens last, from a machine-learned potential, ±0.4 kJ/mol)

conformer,shape,ΔE (kJ/mol)
1,O1-C2-C3-C4 179°; C4-C5-C6-C7 4°,0.00
2,O1-C2-C3-C4 179°; C4-C5-C6-C7 -3°,0.14
3,O1-C2-C3-C4 -179°; C4-C5-C6-C7 131°,4.71
4,O1-C2-C3-C4 -3°; C4-C5-C6-C7 -104°,12.14
5,O1-C2-C3-C4 2°; C4-C5-C6-C7 -129°,12.34